Computed bonds broken and formed (gas phase, 298.15 K, bond dissociation enthalpies in kcal/mol, ±0.5 kcal/mol)

C=CC=CC=CS(C)=O + ClCl → C=CC=CC=CS(=O)CCl + Cl: ΔH -25.1 kcal/mol
  broken: C-H in C=CC=CC=CS(C)=O 102.3, Cl-Cl in ClCl 57.8
  formed: C-Cl in C=CC=CC=CS(=O)CCl 82.2, H-Cl in Cl 103.0